Tautomeric equilibria, computed (gas phase, 298.15 K, ±2 kJ/mol)

| tautomer A | tautomer B | ΔH (A to B) (kJ/mol) | ΔG (A to B) (kJ/mol) |
| --- | --- | --- | --- |
| CCc1ccc(NC(C)=O)c(O)c1 | C=C(O)NC1C=CC(=CC)CC1=O | 205.1 | 204.4 |
| CCc1ccc(NC(C)=O)c(O)c1 | C=C(O)NC1C=CC(CC)=CC1=O | 196.3 | 198.5 |
| CCc1ccc(NC(C)=O)c(O)c1 | CCC1=CC=C(N=C(C)O)C(=O)C1 | 115.4 | 114.4 |
| CCc1ccc(NC(C)=O)c(O)c1 | C=C(O)NC1=CCC(=CC)CC1=O | 191.4 | 189.7 |
| CCc1ccc(S(C)(=O)=O)cc1C(N)=O | CCc1ccc(S(C)(=O)=O)cc1C(=N)O | 54.1 | 55.0 |
| CN(C)c1cc(C(N)=O)ccc1C(C)(C)C | CN(C)c1cc(C(=N)O)ccc1C(C)(C)C | 47.6 | 48.8 |
| CN(C)c1cc(O)ccc1S(C)(=O)=O | CN(C)C1=C(S(C)(=O)=O)C=CC(=O)C1 | 74.0 | 71.0 |
| CN(C)c1ccc(C#N)c(O)c1 | CN(C)C1=CC(=O)C(C#N)C=C1 | 94.9 | 91.8 |
| COC(=O)c1ccc(C#N)c(NC(C)=O)c1 | C=C(O)Nc1cc(C(=O)OC)ccc1C#N | 101.2 | 103.6 |
| COC(=O)c1ccc(C#N)c(NC(C)=O)c1 | COC(=O)c1ccc(C#N)c(N=C(C)O)c1 | 41.7 | 44.9 |